# Enthalpies of isomers (computed, isolated molecules, 298.15 K, from a machine-learned potential, ±0.3 kcal/mol)

## C11H13N3O3

{"isomer": "COC(=O)[C@H]1C[C@@H]1N(O)/C=C\\c1cncnc1", "delta_h_relative_to_the_lowest_isomer_listed_kcal_per_mol": 3.7}
{"isomer": "COC(=O)[C@H]1C[C@H]1N(O)/C=C\\c1cncnc1", "delta_h_relative_to_the_lowest_isomer_listed_kcal_per_mol": 3.4}
{"isomer": "COC(=O)[C@H]1C[C@@H]1N(O)/C=C/c1cncnc1", "delta_h_relative_to_the_lowest_isomer_listed_kcal_per_mol": 0.5}
{"isomer": "COC(=O)[C@H]1C[C@H]1N(O)/C=C/c1cncnc1", "delta_h_relative_to_the_lowest_isomer_listed_kcal_per_mol": 0.0}

## C18H26N2O2S

{"isomer": "C[C@H]1C[C@H](CNC2(S(=O)(=O)c3ccccc3)CC2)[C@@H]2CCN[C@H]21", "delta_h_relative_to_the_lowest_isomer_listed_kcal_per_mol": 11.2}
{"isomer": "C[C@H]1C[C@H](CNC2(S(=O)(=O)c3ccccc3)CC2)[C@H]2CCN[C@@H]21", "delta_h_relative_to_the_lowest_isomer_listed_kcal_per_mol": 9.2}
{"isomer": "C[C@H]1C[C@H](CNC2(S(=O)(=O)c3ccccc3)CC2)[C@@H]2CCN[C@@H]21", "delta_h_relative_to_the_lowest_isomer_listed_kcal_per_mol": 0.9}
{"isomer": "C[C@H]1C[C@H](CNC2(S(=O)(=O)c3ccccc3)CC2)[C@H]2CCN[C@H]21", "delta_h_relative_to_the_lowest_isomer_listed_kcal_per_mol": 0.0}